# Reaction thermochemistry, computed (gas phase, 298.15 K, ±0.6 kcal/mol)

| reaction | type | ΔH (kcal/mol) |
| --- | --- | --- |
| C=Cc1cnc(O)cn1 + water, O -> CC(O)c1cnc(O)cn1 | addition of water to the C=C bond | -10.1 |
| CS(=O)(=O)C#[N+][O-] + chlorine, ClCl -> O=S(=O)(C#[N+][O-])CCl + hydrogen chloride, Cl | chlorination of a saturated carbon | -21.3 |